Proton affinities, calculated (isolated molecules, 298.15 K, machine-learned potential, ±0.018 eV)

**FCC(F)CS**

ion formed: atom | proton affinity (eV)
- FCC(F)C[SH2+]: S | 8.116

**N#CCC(F)C(F)F**

- [NH+]#CCC(F)C(F)F: N | 8.061

**NCC(F)Cl**

- [NH3+]CC(F)Cl: N | 9.092